**Isomers of C8H13P, computed (gas phase, 298.15 K, machine-learned potential, ±0.19 kcal/mol)**

isomer	ΔH relative to the lowest isomer listed (kcal/mol)
C#CCC/C=C\P(C)C	0.8
C#CCC/C=C/P(C)C	0.0